## Computed bond strengths of CN(CCl)C(=O)CC(=O)O (gas phase, 298.15 K, ±0.5 kcal/mol)

| bond | radicals formed | bond dissociation enthalpy (kcal/mol) |
| --- | --- | --- |
| C-N | [CH3] (methyl radical) + O=C(O)CC(=O)[N]CCl | 92.8 |
| C-N | C[N]C(=O)CC(=O)O + [CH2]Cl | 89.7 |
| C-Cl | [CH2]N(C)C(=O)CC(=O)O + [Cl] (chlorine atom) | 77.1 |
| C-N | C[N]CCl + O=[C]CC(=O)O | 94.1 |
| C-C | CN([C]=O)CCl + [CH2]C(=O)O | 81.8 |
| C-C | [CH2]C(=O)N(C)CCl + O=[C]O | 88.3 |
| C-O | CN(CCl)C(=O)C[C]=O + [OH] (hydroxyl radical) | 110.0 |
| C-H | [CH2]N(CCl)C(=O)CC(=O)O + [H] (hydrogen atom) | 95.6 |
| C-H | CN([CH]Cl)C(=O)CC(=O)O + [H] (hydrogen atom) | 96.7 |
| C-H | CN(CCl)C(=O)[CH]C(=O)O + [H] (hydrogen atom) | 93.4 |
| O-H | CN(CCl)C(=O)CC([O])=O + [H] (hydrogen atom) | 111.3 |